# Isomers (calculated, isolated molecules, 298.15 K)

## C17H15F3N4 (±1 kcal/mol)

| isomer | relative enthalpy (kcal/mol) |
| --- | --- |
| FC(F)(F)c1nnn(Cc2ccc3cc4c(cc3c2)CCCC4)n1 | 0.0 |
| C[C@H](CCc1ccc2ccnnc2c1)c1cc(C(F)(F)F)cnn1 | 23.4 |

## C6H12O2S (±0.19 kcal/mol)

| isomer | relative enthalpy (kcal/mol) |
| --- | --- |
| CS[C@H]1C[C@H](CO)CO1 | 0.0 |
| CS[C@H]1C[C@@H](CO)CO1 | 1.0 |

## C13H16O4 (±0.7 kcal/mol)

| isomer | relative enthalpy (kcal/mol) |
| --- | --- |
| CC(C)(C)COC(=O)c1cccc(C(=O)O)c1 | 0.0 |
| CC(=O)OCOC(=O)c1cccc(C(C)C)c1 | 10.5 |
| COC(=O)COC(=O)c1cccc(C(C)C)c1 | 17.0 |

## C14H13NO3 (±0.3 kcal/mol)

| isomer | relative enthalpy (kcal/mol) |
| --- | --- |
| C=C[C@H](OC(=O)C[C@H]1CO1)c1ccc(C#N)cc1 | 0.0 |
| C=C[C@H](OC(=O)C[C@@H]1CO1)c1ccc(C#N)cc1 | 0.2 |